Computed proton affinities of NC(Cl)C(=O)OCC=O (isolated molecules, 298.15 K, machine-learned potential, ±0.5 kcal/mol)

ion formed: atom, proton affinity (kcal/mol)
[NH3+]C(Cl)C(=O)OCC=O: N, 207.4
NC(Cl)C(=[OH+])OCC=O: O, 196.8